Calculated conformers of O=C(/C=C\[C@H](O)c1ccco1)CCl (isolated molecules, atoms numbered as in the SMILES, hydrogens last, ±0.1 kcal/mol)

{"conformer": "1", "shape": "O1-C2-C3-C4 18°; C3-C4-C5-O6 -72°; C4-C5-O6-H17 73°; C4-C5-C7-C8 127°; O1-C2-C12-Cl13 -135°; hydrogen bond O6-H···O1 1.98 Å", "energy_above_the_lowest_kcal_per_mol": 0.00}
{"conformer": "2", "shape": "O1-C2-C3-C4 -11°; C3-C4-C5-O6 -145°; C4-C5-O6-H17 -83°; C4-C5-C7-C8 -110°; O1-C2-C12-Cl13 130°", "energy_above_the_lowest_kcal_per_mol": 0.96}
{"conformer": "3", "shape": "O1-C2-C3-C4 -12°; C3-C4-C5-O6 50°; C4-C5-O6-H17 -59°; C4-C5-C7-C8 122°; O1-C2-C12-Cl13 -126°; hydrogen bond O6-H···O1 1.80 Å", "energy_above_the_lowest_kcal_per_mol": 1.08}